Vibrations (computed, isolated molecules, harmonic):

**COC(=O)[C@H]1CS[C@@H](/N=N/c2ccoc2)c2snnc21, C11H10N4O3S2**

Vibrational wavenumbers, cm⁻¹: 16, 24, 32, 46, 75, 86, 117, 124, 153, 159, 173, 205, 232, 258, 286, 318, 333, 368, 384, 387, 428, 480, 526, 558, 601, 611, 635, 652, 687, 707, 725, 754, 777, 787, 820, 826, 837, 870, 879, 882, 915, 954, 996, 1002, 1030, 1044, 1066, 1078, 1105, 1160, 1185, 1196, 1200, 1206, 1227, 1248, 1259, 1278, 1290, 1302, 1318, 1339, 1368, 1380, 1431, 1472, 1479, 1497, 1506, 1534, 1553, 1563, 1618, 1796, 3064, 3069, 3074, 3080, 3136, 3154, 3186, 3278, 3291, 3299
Zero-point energy: 556.5 kJ/mol
Entropy at 298.15 K (vibrations below 60 cm^-1 counted as 60): 578.6 J/(mol K)
Rotational constants (GHz): 0.501, 0.153, 0.143

**COC(=O)[C@H]1CS[C@@H](OC)C1, C7H12O3S**

Vibrational wavenumbers, cm⁻¹: 55, 65, 72, 126, 145, 160, 208, 210, 255, 298, 350, 396, 431, 456, 574, 601, 623, 713, 739, 825, 861, 878, 931, 956, 1003, 1032, 1058, 1097, 1134, 1168, 1183, 1184, 1206, 1217, 1222, 1241, 1248, 1268, 1310, 1348, 1365, 1388, 1473, 1475, 1480, 1489, 1495, 1497, 1507, 1519, 1797, 3007, 3036, 3058, 3066, 3077, 3080, 3084, 3140, 3148, 3149, 3150, 3180
Zero-point energy: 499.5 kJ/mol
Entropy at 298.15 K (vibrations below 60 cm^-1 counted as 60): 450.0 J/(mol K)
Rotational constants (GHz): 1.413, 0.809, 0.665

**COC(=O)[C@H]1CS[C@H]2CCN[C@@H]2C1, C9H15NO2S**

Vibrational wavenumbers, cm⁻¹: 30, 56, 66, 94, 135, 154, 175, 190, 250, 276, 315, 333, 360, 393, 450, 468, 572, 678, 700, 746, 774, 794, 804, 856, 878, 888, 939, 944, 963, 989, 1040, 1042, 1056, 1096, 1122, 1135, 1152, 1171, 1186, 1205, 1207, 1223, 1240, 1261, 1271, 1290, 1301, 1323, 1326, 1355, 1358, 1374, 1388, 1407, 1472, 1479, 1490, 1497, 1499, 1500, 1509, 1522, 1793, 3010, 3028, 3042, 3055, 3060, 3066, 3070, 3071, 3092, 3107, 3127, 3129, 3148, 3180, 3499
Zero-point energy: 629.5 kJ/mol
Entropy at 298.15 K (vibrations below 60 cm^-1 counted as 60): 477.1 J/(mol K)
Rotational constants (GHz): 1.395, 0.405, 0.336

**COC(=O)[C@H]1CS[C@@H]2CCN[C@H]2C1, C9H15NO2S**

Vibrational wavenumbers, cm⁻¹: 17, 68, 90, 98, 155, 159, 179, 206, 257, 276, 314, 332, 357, 377, 443, 493, 551, 678, 705, 771, 785, 798, 808, 849, 859, 899, 935, 942, 960, 994, 1036, 1046, 1055, 1102, 1110, 1126, 1164, 1171, 1186, 1197, 1213, 1224, 1244, 1262, 1278, 1283, 1297, 1315, 1332, 1349, 1358, 1372, 1390, 1411, 1469, 1470, 1479, 1497, 1499, 1501, 1508, 1522, 1788, 3001, 3010, 3021, 3057, 3061, 3066, 3067, 3072, 3096, 3105, 3120, 3126, 3149, 3182, 3499
Zero-point energy: 629.5 kJ/mol
Entropy at 298.15 K (vibrations below 60 cm^-1 counted as 60): 471.0 J/(mol K)
Rotational constants (GHz): 1.422, 0.397, 0.332

**COC(=O)[C@H]1CS[C@H]2CCO[C@H]2C1, C9H14O3S**

Vibrational wavenumbers, cm⁻¹: 24, 59, 89, 104, 153, 156, 171, 210, 252, 299, 306, 350, 369, 406, 435, 496, 597, 694, 719, 766, 788, 810, 835, 875, 895, 918, 937, 963, 991, 1018, 1023, 1054, 1094, 1101, 1130, 1156, 1158, 1186, 1202, 1220, 1223, 1244, 1258, 1278, 1286, 1294, 1304, 1335, 1346, 1362, 1390, 1390, 1404, 1473, 1480, 1494, 1497, 1508, 1511, 1538, 1788, 3035, 3043, 3059, 3066, 3068, 3069, 3077, 3083, 3098, 3106, 3122, 3134, 3148, 3181
Zero-point energy: 596.3 kJ/mol
Entropy at 298.15 K (vibrations below 60 cm^-1 counted as 60): 469.4 J/(mol K)
Rotational constants (GHz): 1.237, 0.441, 0.370

**COC(=O)[C@H]1CS[C@H]2CCO[C@@H]2C1, C9H14O3S**

Vibrational wavenumbers, cm⁻¹: 44, 74, 77, 108, 148, 166, 185, 236, 277, 307, 326, 355, 361, 442, 474, 526, 589, 609, 688, 702, 800, 824, 838, 866, 886, 902, 952, 970, 1002, 1026, 1034, 1056, 1097, 1107, 1128, 1164, 1186, 1189, 1208, 1218, 1231, 1239, 1251, 1261, 1284, 1295, 1326, 1340, 1352, 1370, 1382, 1394, 1436, 1464, 1480, 1490, 1496, 1504, 1508, 1533, 1794, 3007, 3026, 3033, 3042, 3051, 3055, 3066, 3068, 3105, 3118, 3132, 3138, 3149, 3180
Zero-point energy: 596.6 kJ/mol
Entropy at 298.15 K (vibrations below 60 cm^-1 counted as 60): 463.9 J/(mol K)
Rotational constants (GHz): 1.290, 0.492, 0.435